**Electron affinities of radicals, computed (isolated molecules, 298.15 K, machine-learned potential, ±2 kJ/mol)**

radical: anion; electron affinity (kJ/mol)
NC(=O)[C]1CC(N)C1: NC(=O)[C-]1CC(N)C1; 132
CC(=O)Nc1nc([O])c[nH]1: CC(=O)Nc1nc([O-])c[nH]1; 156
[CH2]C(=O)Nc1nc(O)c[nH]1: [CH2-]C(=O)Nc1nc(O)c[nH]1; 218
CC(=O)NC1=NC(O)=C[N]1: CC(=O)Nc1nc(O)c[n-]1; 226
CC(=O)[N]c1nc(O)c[nH]1: CC(=O)[N-]c1nc(O)c[nH]1; 251
[NH]C(=O)C1CC(N)C1: [NH-]C(=O)C1CC(N)C1; 282